Interaction energies (computed, isolated molecules, molecules kept rigid in the shapes that they have in contact, zero with the same shapes far apart, ±0.1 kcal/mol)

**ethane, CC and butane, CCCC, C···C**

distance (Å): energy (kcal/mol)
3.50: -0.5
3.70: -1.5
3.90: -1.7
4.10: -1.6
4.30: -1.3
4.60: -1.0
4.90: -0.7
5.40: -0.4
5.90: -0.2
6.90: -0.1
7.90: 0.0
9.90: 0.0

**N#CC[C@@H](O)Cl and dimethylamine, CNC, H···N**

1.33: -5.0
1.53: -12.7
1.73: -14.4
1.93: -13.5
2.13: -11.7
2.43: -8.8
2.73: -6.5
3.23: -3.8
3.73: -2.3
4.73: -1.0
5.73: -0.5
7.73: -0.2

**C1=CCCC1 and ethylene oxide, C1CO1, C···C**

3.13: -1.3
3.33: -2.6
3.53: -2.9
3.73: -2.8
3.93: -2.4
4.23: -1.8
4.53: -1.3
5.03: -0.8
5.53: -0.5
6.53: -0.2
7.53: -0.1
9.53: 0.0

**fluoride, [F-] and chloromethane, CCl, F···H**

1.25: -9.0
1.45: -16.6
1.65: -18.3
1.85: -17.4
2.05: -15.7
2.35: -12.8
2.65: -10.4
3.15: -7.3
3.65: -5.4
4.65: -3.2
5.65: -2.1
7.65: -1.1

**CO/C=C/OC and dimethyl sulfide, CSC, C···S**

3.14: -2.2
3.34: -3.9
3.54: -4.2
3.74: -4.0
3.94: -3.6
4.24: -2.8
4.54: -2.1
5.04: -1.3
5.54: -0.9
6.54: -0.4
7.54: -0.2
9.54: -0.1

**N#C[SiH2]CCO and phenol, Oc1ccccc1, N···H**

1.64: -7.1
1.84: -11.0
2.04: -11.9
2.24: -11.4
2.44: -10.3
2.74: -8.4
3.04: -6.6
3.54: -4.4
4.04: -2.9
5.04: -1.3
6.04: -0.6
8.04: -0.2